Vibrations (computed, gas phase, harmonic)

NCN1CCN(C=O)CC1, C6H13N3O:

Frequencies (harmonic, cm-1): 36, 97, 140, 201, 260, 276, 312, 322, 356, 370, 441, 491, 504, 595, 670, 782, 832, 863, 876, 922, 980, 1020, 1023, 1041, 1085, 1117, 1136, 1161, 1193, 1216, 1234, 1255, 1290, 1321, 1327, 1367, 1388, 1391, 1403, 1417, 1427, 1441, 1483, 1488, 1492, 1496, 1502, 1512, 1669, 1747, 2928, 2933, 2964, 2977, 3031, 3040, 3076, 3081, 3093, 3103, 3139, 3523, 3615
Zero-point energy: 535 kJ/mol
Entropy at 298.15 K (vibrations below 60 cm^-1 counted as 60): 403.1 J/(mol K)
Rotational constants (GHz): 3.287, 0.727, 0.641

NCN1CCN(S)CC1, C5H13N3S:

Frequencies (harmonic, cm-1): 72, 122, 182, 226, 261, 291, 310, 334, 363, 390, 431, 482, 505, 587, 721, 789, 863, 870, 919, 964, 972, 1006, 1030, 1083, 1087, 1133, 1143, 1163, 1178, 1214, 1227, 1269, 1303, 1319, 1337, 1363, 1386, 1390, 1404, 1419, 1440, 1487, 1490, 1497, 1503, 1512, 1669, 2542, 2932, 2938, 2961, 2963, 2965, 3075, 3079, 3086, 3107, 3109, 3519, 3611
Zero-point energy: 506 kJ/mol
Entropy at 298.15 K (vibrations below 60 cm^-1 counted as 60): 395.2 J/(mol K)
Rotational constants (GHz): 4.052, 0.676, 0.608

NCN1CCN([N+](=O)[O-])CC1, C5H12N4O2:

Frequencies (harmonic, cm-1): 62, 86, 128, 167, 219, 254, 266, 289, 293, 340, 427, 487, 503, 575, 590, 694, 796, 808, 841, 856, 872, 970, 994, 1005, 1052, 1089, 1099, 1108, 1138, 1177, 1198, 1232, 1241, 1270, 1291, 1320, 1336, 1355, 1362, 1368, 1400, 1417, 1432, 1459, 1494, 1499, 1508, 1516, 1528, 1611, 1650, 2937, 2938, 2947, 3012, 3024, 3026, 3086, 3130, 3156, 3157, 3520, 3613
Zero-point energy: 516 kJ/mol
Entropy at 298.15 K (vibrations below 60 cm^-1 counted as 60): 417.9 J/(mol K)
Rotational constants (GHz): 3.078, 0.583, 0.510

NN1CCN(CO)CC1, C5H13N3O:

Frequencies (harmonic, cm-1): 83, 138, 203, 257, 279, 300, 349, 368, 389, 394, 448, 511, 549, 645, 802, 839, 871, 938, 979, 1028, 1049, 1055, 1089, 1111, 1137, 1159, 1172, 1197, 1223, 1238, 1270, 1298, 1309, 1338, 1358, 1366, 1387, 1403, 1407, 1429, 1452, 1489, 1494, 1504, 1511, 1531, 1665, 2931, 2942, 2951, 2954, 2982, 3041, 3079, 3080, 3113, 3113, 3374, 3551, 3820
Zero-point energy: 520 kJ/mol
Entropy at 298.15 K (vibrations below 60 cm^-1 counted as 60): 381.8 J/(mol K)
Rotational constants (GHz): 4.097, 0.939, 0.815

NN1CCN(F)CC1, C4H10FN3:

Frequencies (harmonic, cm-1): 127, 219, 247, 298, 379, 398, 419, 423, 507, 536, 692, 795, 810, 823, 904, 928, 972, 1038, 1047, 1056, 1142, 1163, 1168, 1202, 1253, 1280, 1309, 1326, 1357, 1367, 1388, 1404, 1418, 1464, 1476, 1494, 1512, 1665, 2958, 2970, 3064, 3070, 3083, 3115, 3130, 3133, 3377, 3552
Zero-point energy: 409 kJ/mol
Entropy at 298.15 K (vibrations below 60 cm^-1 counted as 60): 349.0 J/(mol K)
Rotational constants (GHz): 3.689, 1.638, 1.419

NN1CCN(S)CC1, C4H11N3S:

Frequencies (harmonic, cm-1): 101, 227, 245, 259, 302, 343, 364, 380, 401, 440, 513, 595, 723, 806, 866, 933, 959, 982, 1007, 1050, 1087, 1091, 1146, 1162, 1175, 1222, 1244, 1282, 1304, 1329, 1355, 1361, 1390, 1401, 1424, 1487, 1491, 1499, 1508, 1665, 2543, 2936, 2949, 2966, 2967, 3080, 3110, 3112, 3115, 3376, 3553
Zero-point energy: 430 kJ/mol
Entropy at 298.15 K (vibrations below 60 cm^-1 counted as 60): 366.0 J/(mol K)
Rotational constants (GHz): 4.706, 0.981, 0.852